## Geometry and vibrations (computed, gas phase, Å, at the energy minimum)

### NN[C@@H]1C[C@H](C(=O)Nc2ccc3ccccc3c2)C1, C15H17N3O

Harmonic vibrations (cm^-1): 12, 30, 39, 54, 95, 119, 142, 181, 200, 215, 245, 266, 308, 327, 336, 406, 419, 438, 471, 478, 511, 524, 531, 545, 604, 626, 651, 715, 743, 749, 758, 776, 784, 814, 817, 827, 869, 872, 920, 929, 944, 952, 960, 961, 976, 982, 996, 1037, 1039, 1046, 1075, 1101, 1141, 1151, 1160, 1177, 1178, 1191, 1216, 1233, 1240, 1244, 1252, 1270, 1278, 1289, 1293, 1318, 1376, 1385, 1398, 1412, 1429, 1468, 1472, 1500, 1509, 1516, 1537, 1578, 1628, 1650, 1678, 1681, 1748, 3052, 3058, 3067, 3071, 3128, 3141, 3162, 3174, 3179, 3187, 3194, 3206, 3241, 3428, 3516, 3562, 3638
Zero-point energy: 789.7 kJ/mol
Entropy at 298.15 K (vibrations below 60 cm^-1 counted as 60): 543.1 J/(mol K)
Rotational constants (GHz): 1.321, 0.129, 0.121

36
C15H17N3O
N 4.1930 4.8608 -0.5988
N 3.4303 4.3359 0.4867
C 3.4461 2.8983 0.5622
C 2.8495 2.0270 -0.5793
C 2.2609 1.1000 0.5131
C 0.8467 0.6313 0.2777
O -0.0498 1.4186 0.0352
N 0.6728 -0.7227 0.3547
C -0.5032 -1.4678 0.1594
C -0.3694 -2.8768 0.2645
C -1.4480 -3.6959 0.0855
C -2.7248 -3.1570 -0.2094
C -3.8603 -3.9779 -0.4082
C -5.0815 -3.4228 -0.6927
C -5.2169 -2.0199 -0.7868
C -4.1313 -1.2032 -0.5996
C -2.8562 -1.7493 -0.3084
C -1.7284 -0.9111 -0.1202
C 2.4290 2.2628 1.5199
H 5.1523 4.9320 -0.2884
H 4.1752 4.2204 -1.3889
H 2.4800 4.6564 0.3516
H 4.4631 2.5758 0.7938
H 2.0369 2.5555 -1.0793
H 3.5166 1.5764 -1.3109
H 2.9361 0.2749 0.7400
H 1.4964 -1.2609 0.5576
H 0.6021 -3.3004 0.4882
H -1.3344 -4.7687 0.1671
H -3.7477 -5.0516 -0.3337
H -5.9436 -4.0562 -0.8458
H -6.1836 -1.5906 -1.0092
H -4.2322 -0.1284 -0.6721
H -1.8326 0.1584 -0.1990
H 1.5104 2.8496 1.5420
H 2.7465 2.0269 2.5317

### NN[C@@H]1C[C@@H](C(=O)Nc2ccc3ccccc3c2)C1, C15H17N3O

Harmonic vibrations (cm^-1): 14, 25, 45, 53, 97, 112, 148, 181, 198, 221, 249, 278, 300, 323, 329, 406, 416, 420, 478, 484, 514, 526, 534, 549, 622, 635, 651, 732, 741, 758, 776, 782, 797, 818, 828, 838, 872, 881, 920, 920, 941, 960, 961, 964, 976, 983, 996, 1008, 1023, 1039, 1078, 1092, 1141, 1152, 1160, 1172, 1177, 1186, 1209, 1234, 1240, 1243, 1255, 1277, 1280, 1288, 1289, 1315, 1377, 1392, 1398, 1409, 1428, 1464, 1468, 1486, 1504, 1509, 1537, 1578, 1628, 1650, 1681, 1682, 1748, 2981, 3070, 3073, 3092, 3136, 3142, 3163, 3174, 3179, 3187, 3193, 3206, 3242, 3423, 3522, 3566, 3635
Zero-point energy: 789.7 kJ/mol
Entropy at 298.15 K (vibrations below 60 cm^-1 counted as 60): 542.2 J/(mol K)
Rotational constants (GHz): 1.406, 0.129, 0.122

36
C15H17N3O
N -4.4354 2.8192 3.6077
N -3.4943 1.7532 3.7089
C -3.5820 0.7954 2.6206
C -2.4909 -0.2785 2.7796
C -1.5634 0.5701 1.8842
C -0.7903 -0.1681 0.8216
O -1.2616 -1.1218 0.2288
N 0.4474 0.3541 0.5613
C 1.3686 -0.0253 -0.4296
C 2.5686 0.7308 -0.4833
C 3.5273 0.4547 -1.4166
C 3.3454 -0.5934 -2.3526
C 4.3163 -0.9016 -3.3352
C 4.1061 -1.9207 -4.2283
C 2.9136 -2.6755 -4.1732
C 1.9586 -2.3978 -3.2290
C 2.1480 -1.3492 -2.2941
C 1.1623 -1.0528 -1.3191
C -2.8322 1.3092 1.3773
H -5.2839 2.4997 3.1455
H -4.0277 3.5337 3.0212
H -3.6889 1.2841 4.5835
H -4.6092 0.4457 2.4587
H -2.7550 -1.2011 2.2675
H -2.1538 -0.4881 3.7931
H -0.9323 1.2325 2.4736
H 0.7186 1.1392 1.1266
H 2.7181 1.5359 0.2260
H 4.4371 1.0393 -1.4495
H 5.2276 -0.3188 -3.3694
H 4.8518 -2.1502 -4.9761
H 2.7559 -3.4769 -4.8811
H 1.0445 -2.9748 -3.1845
H 0.2536 -1.6304 -1.2780
H -3.1998 0.8407 0.4662
H -2.7685 2.3876 1.2477

### NN[C@H]1C[C@H](C(F)(F)F)C[C@H](F)[C@H]1[N+](=O)[O-], C7H11F4N3O2

Harmonic vibrations (cm^-1): 40, 54, 60, 82, 127, 135, 157, 197, 200, 221, 261, 274, 308, 316, 355, 392, 412, 456, 494, 515, 555, 580, 590, 653, 705, 745, 788, 825, 866, 877, 904, 927, 943, 988, 1011, 1060, 1075, 1096, 1124, 1139, 1152, 1164, 1183, 1213, 1239, 1262, 1291, 1300, 1310, 1315, 1331, 1337, 1362, 1379, 1389, 1401, 1411, 1429, 1433, 1494, 1512, 1522, 1617, 1679, 2992, 3054, 3059, 3087, 3112, 3122, 3131, 3134, 3466, 3506, 3585
Zero-point energy: 541.2 kJ/mol
Entropy at 298.15 K (vibrations below 60 cm^-1 counted as 60): 513.1 J/(mol K)
Rotational constants (GHz): 0.862, 0.335, 0.278

27
C7H11F4N3O2
N -1.7535 -1.1932 -2.0093
N -0.4625 -0.7172 -1.6240
C -0.6158 0.5177 -0.8630
C -1.1774 0.1988 0.5200
C -0.2079 -0.6914 1.2947
C -0.7603 -1.0286 2.6570
F 0.0632 -1.8371 3.3362
F -1.9402 -1.6523 2.5683
F -0.9477 0.0635 3.4125
C 1.1668 -0.0360 1.4243
C 1.7226 0.3226 0.0610
F 2.8968 1.0423 0.2317
C 0.7391 1.2034 -0.6747
N 1.2880 1.6311 -2.0049
O 1.1196 2.7946 -2.3233
O 1.8270 0.7793 -2.7007
H -1.6951 -2.1968 -2.1023
H -2.0241 -0.8124 -2.9097
H 0.1281 -0.5604 -2.4318
H -1.2879 1.2240 -1.3663
H -1.3502 1.1289 1.0651
H -2.1342 -0.3012 0.3897
H -0.1111 -1.6417 0.7684
H 1.8699 -0.6948 1.9300
H 1.0863 0.8813 2.0115
H 1.9622 -0.5593 -0.5290
H 0.5982 2.1347 -0.1313

### NN[C@H]1C[C@H](C(F)(F)F)C[C@H](F)[C@@H]1[N+](=O)[O-], C7H11F4N3O2

Harmonic vibrations (cm^-1): 47, 53, 59, 96, 102, 142, 158, 200, 227, 239, 264, 277, 290, 337, 359, 408, 417, 468, 512, 537, 563, 588, 622, 652, 683, 769, 781, 796, 835, 858, 897, 925, 944, 974, 987, 1024, 1053, 1089, 1111, 1120, 1151, 1169, 1192, 1206, 1234, 1259, 1288, 1305, 1313, 1330, 1337, 1345, 1374, 1385, 1398, 1404, 1411, 1427, 1439, 1477, 1505, 1518, 1610, 1684, 3054, 3057, 3073, 3092, 3102, 3113, 3118, 3125, 3469, 3536, 3578
Zero-point energy: 541.6 kJ/mol
Entropy at 298.15 K (vibrations below 60 cm^-1 counted as 60): 509.1 J/(mol K)
Rotational constants (GHz): 0.878, 0.389, 0.326

27
C7H11F4N3O2
N 2.6047 -0.0818 -1.4438
N 1.8253 1.0613 -1.0730
C 0.6306 0.6756 -0.3319
C -0.3678 0.0515 -1.3068
C -1.6731 -0.4290 -0.6693
C -2.6586 0.7081 -0.4731
F -3.7583 0.2971 0.1713
F -2.1697 1.7507 0.2001
F -3.0577 1.1739 -1.6674
C -1.4230 -1.2716 0.5854
C -0.3840 -0.7158 1.5342
F -0.8787 0.4071 2.1826
C 0.8816 -0.3191 0.7948
N 1.8551 0.1989 1.8227
O 2.1589 1.3808 1.8020
O 2.2766 -0.6205 2.6238
H 3.3961 -0.1974 -0.8200
H 2.9763 0.0946 -2.3659
H 2.3702 1.6914 -0.5004
H 0.2249 1.5926 0.0906
H -0.5693 0.7749 -2.0950
H 0.1228 -0.8031 -1.7760
H -2.1870 -1.0691 -1.3882
H -1.0628 -2.2489 0.2577
H -2.3460 -1.4396 1.1373
H -0.1417 -1.4442 2.3072
H 1.3544 -1.2184 0.4013

### NN[C@H]1C[C@H](C(F)(F)F)C[C@@H](F)[C@H]1[N+](=O)[O-], C7H11F4N3O2

Harmonic vibrations (cm^-1): 42, 58, 59, 77, 126, 133, 146, 190, 208, 220, 268, 277, 300, 331, 372, 395, 407, 459, 499, 547, 576, 585, 617, 628, 693, 768, 800, 817, 852, 868, 912, 928, 933, 947, 983, 1020, 1052, 1103, 1119, 1126, 1150, 1161, 1182, 1212, 1248, 1276, 1289, 1305, 1308, 1327, 1346, 1350, 1360, 1383, 1389, 1406, 1412, 1425, 1435, 1483, 1502, 1529, 1614, 1674, 3004, 3049, 3050, 3080, 3094, 3109, 3119, 3131, 3458, 3526, 3583
Zero-point energy: 540.8 kJ/mol
Entropy at 298.15 K (vibrations below 60 cm^-1 counted as 60): 512.8 J/(mol K)
Rotational constants (GHz): 0.922, 0.335, 0.287

27
C7H11F4N3O2
N -2.1288 -1.7190 -1.1387
N -1.6778 -0.7873 -0.1505
C -0.2990 -1.1222 0.1878
C 0.6143 -0.6386 -0.9394
C 0.5590 0.8836 -1.0448
C 1.3935 1.3746 -2.1993
F 1.3245 2.7061 -2.3291
F 2.6923 1.0655 -2.0504
F 0.9964 0.8446 -3.3606
C 1.0146 1.5441 0.2545
C 0.2183 1.0557 1.4467
F -1.0800 1.5407 1.3839
C 0.1772 -0.4622 1.4755
N -0.5775 -0.9134 2.7060
O -1.4522 -1.7562 2.5772
O -0.2324 -0.4169 3.7630
H -2.8569 -1.2676 -1.6731
H -2.5292 -2.5408 -0.6976
H -2.2503 -0.8590 0.6800
H -0.1777 -2.2051 0.3047
H 0.2721 -1.0993 -1.8632
H 1.6403 -0.9670 -0.7566
H -0.4682 1.1795 -1.2592
H 0.9188 2.6272 0.2017
H 2.0675 1.3140 0.4349
H 0.6463 1.4239 2.3768
H 1.1948 -0.8050 1.6698

### NN[C@H]1C[C@@H](C=O)CN[C@H]1C(N)N, C7H17N5O

Harmonic vibrations (cm^-1): 54, 87, 104, 155, 165, 186, 212, 229, 266, 290, 322, 330, 355, 360, 384, 405, 431, 502, 550, 612, 632, 707, 752, 773, 838, 850, 888, 901, 918, 948, 951, 972, 995, 1013, 1025, 1054, 1070, 1098, 1117, 1136, 1145, 1164, 1193, 1196, 1250, 1257, 1283, 1302, 1326, 1333, 1342, 1362, 1370, 1378, 1384, 1389, 1424, 1430, 1445, 1484, 1487, 1498, 1510, 1638, 1673, 1675, 1773, 2887, 2920, 2952, 2993, 2999, 3041, 3058, 3065, 3110, 3467, 3484, 3486, 3497, 3504, 3569, 3579, 3595
Zero-point energy: 703.1 kJ/mol
Entropy at 298.15 K (vibrations below 60 cm^-1 counted as 60): 466.0 J/(mol K)
Rotational constants (GHz): 1.206, 0.631, 0.507

30
C7H17N5O
N -1.0325 1.6675 2.2493
N -0.1684 0.7400 1.5851
C -0.9302 -0.0655 0.6342
C -1.7112 0.7394 -0.4195
C -0.8286 1.3009 -1.5350
C -0.0410 2.5271 -1.1446
O -0.2844 3.2466 -0.2043
C 0.1132 0.2394 -2.0909
N 0.8707 -0.3338 -0.9893
C -0.0138 -1.0565 -0.0801
C 0.8051 -1.9779 0.8354
N 1.8950 -1.3780 1.5781
N 1.4132 -2.9944 -0.0206
H -1.0417 2.5490 1.7460
H -0.6391 1.8333 3.1643
H 0.5583 1.2349 1.0791
H -1.6553 -0.6254 1.2284
H -2.4459 0.0714 -0.8755
H -2.2653 1.5396 0.0686
H -1.4677 1.6484 -2.3573
H 0.7943 2.7752 -1.8259
H -0.4808 -0.5179 -2.6236
H 0.8047 0.6836 -2.8091
H 1.5503 -0.9998 -1.3413
H -0.6844 -1.7219 -0.6560
H 0.1099 -2.3965 1.5725
H 2.5139 -0.9132 0.9230
H 1.5048 -0.6527 2.1676
H 0.7113 -3.6152 -0.4012
H 2.0458 -3.5478 0.5425